Calculated conformers (isolated molecules, atoms numbered as in the SMILES, hydrogens last, ±0.4 kJ/mol)

O=C(c1cocn1)[C@H]1CC[C@@H]2SCN[C@H]21

conformer	shape	ΔE (kJ/mol)
1	O1-C2-C3-C4 0°; O1-C2-C8-C9 -103°; hydrogen bond N14-H···O1 2.24 Å	0.00
2	O1-C2-C3-C4 1°; O1-C2-C8-C9 -14°	8.95
3	O1-C2-C3-C4 -172°; O1-C2-C8-C9 -20°	13.09
4	O1-C2-C3-C4 -177°; O1-C2-C8-C9 -100°; hydrogen bond N14-H···O1 2.23 Å	13.23
5	O1-C2-C3-C4 -9°; O1-C2-C8-C9 107°; hydrogen bond N14-H···N7 2.28 Å	18.18

O=C(c1cocn1)[C@H]1CC[C@@H]2SCN[C@@H]21

conformer	shape	ΔE (kJ/mol)
1	O1-C2-C3-C4 1°; O1-C2-C8-C9 -96°	0.00
2	O1-C2-C3-C4 3°; O1-C2-C8-C9 -99°	2.83
3	O1-C2-C3-C4 3°; O1-C2-C8-C9 115°	6.45
4	O1-C2-C3-C4 -4°; O1-C2-C8-C9 -6°	8.45
5	O1-C2-C3-C4 -168°; O1-C2-C8-C9 -28°	10.00